**Conformers of OB(O)C[C@H](O)[C@H](O)c1ccncc1, calculated (isolated molecules, atoms numbered as in the SMILES, hydrogens last, ±0.4 kJ/mol)**

conformer: shape, ΔE (kJ/mol)
1: H15-O1-B2-O3 -178°; O1-B2-O3-H16 1°; O1-B2-C4-C5 30°; B2-C4-C5-O6 -58°; C4-C5-O6-H20 177°; hydrogen bond O1-H···O6 1.94 Å, 0.0
2: H15-O1-B2-O3 171°; O1-B2-O3-H16 0°; O1-B2-C4-C5 84°; B2-C4-C5-O6 70°; C4-C5-O6-H20 -26°; hydrogen bond O1-H···O8 2.15 Å, 10.7
3: H15-O1-B2-O3 -174°; O1-B2-O3-H16 -177°; O1-B2-C4-C5 -46°; B2-C4-C5-O6 55°; C4-C5-O6-H20 -178°; hydrogen bond O1-H···O6 2.02 Å, 20.8
4: H15-O1-B2-O3 -178°; O1-B2-O3-H16 -179°; O1-B2-C4-C5 -133°; B2-C4-C5-O6 -167°; C4-C5-O6-H20 -34°, 31.2